## Calculated conformers (gas phase, atoms numbered as in the SMILES, hydrogens last, machine-learned potential, ±0.1 kcal/mol)

### CO/C(Cc1ccccc1)=N/CO

| conformer | shape | energy above the lowest (kcal/mol) |
| --- | --- | --- |
| 1 | C1-O2-C3-C4 178°; O2-C3-C4-C5 -102°; C3-C4-C5-C6 61°; C3-N11-C12-O13 150°; N11-C12-O13-H26 39° | 0.00 |
| 2 | C1-O2-C3-C4 177°; O2-C3-C4-C5 -94°; C3-C4-C5-C6 57°; C3-N11-C12-O13 77°; N11-C12-O13-H26 56° | 0.09 |
| 3 | C1-O2-C3-C4 -178°; O2-C3-C4-C5 67°; C3-C4-C5-C6 96°; C3-N11-C12-O13 71°; N11-C12-O13-H26 53° | 0.11 |
| 4 | C1-O2-C3-C4 178°; O2-C3-C4-C5 -71°; C3-C4-C5-C6 77°; C3-N11-C12-O13 -68°; N11-C12-O13-H26 -54° | 0.16 |
| 5 | C1-O2-C3-C4 177°; O2-C3-C4-C5 -68°; C3-C4-C5-C6 96°; C3-N11-C12-O13 179°; N11-C12-O13-H26 -2° | 1.13 |

### CO/C(Cc1ccccc1)=N\CO

| conformer | shape | energy above the lowest (kcal/mol) |
| --- | --- | --- |
| 1 | C1-O2-C3-C4 8°; O2-C3-C4-C5 71°; C3-C4-C5-C6 39°; C3-N11-C12-O13 -173°; N11-C12-O13-H26 -31° | 0.00 |
| 2 | C1-O2-C3-C4 14°; O2-C3-C4-C5 70°; C3-C4-C5-C6 39°; C3-N11-C12-O13 -62°; N11-C12-O13-H26 66° | 0.42 |
| 3 | C1-O2-C3-C4 8°; O2-C3-C4-C5 72°; C3-C4-C5-C6 42°; C3-N11-C12-O13 59°; N11-C12-O13-H26 -65° | 0.91 |